Electron affinities of radicals, computed (gas phase, 298.15 K, ±0.4 kcal/mol)

radical: anion; electron affinity (kcal/mol)
- [O]CCC1CO1: [O-]CCC1CO1; 46.9
- [O]CCC(F)F: [O-]CCC(F)F; 52.3
- [O]CC(O)S: [O-]CC(O)S; 64.5
- OCC(O)[S]: OCC(O)[S-]; 65.4
- [O]C(O)CCO: [O-]C(O)CCO; 69.1